Computed conformers (gas phase, atoms numbered as in the SMILES, hydrogens last, ±0.1 kcal/mol)

**C=C(C)CSC(=O)CC1CCC1**

conformer	shape	ΔE (kcal/mol)
1	C1-C2-C4-S5 114°; C2-C4-S5-C6 101°; C4-S5-C6-O7 1°; S5-C6-C8-C9 113°; C6-C8-C9-C10 -173°	0.00
2	C1-C2-C4-S5 -114°; C2-C4-S5-C6 -98°; C4-S5-C6-O7 -4°; S5-C6-C8-C9 -94°; C6-C8-C9-C10 -65°	0.23
3	C1-C2-C4-S5 -113°; C2-C4-S5-C6 -101°; C4-S5-C6-O7 0°; S5-C6-C8-C9 111°; C6-C8-C9-C10 -175°	0.31
4	C1-C2-C4-S5 115°; C2-C4-S5-C6 102°; C4-S5-C6-O7 -2°; S5-C6-C8-C9 -91°; C6-C8-C9-C10 -63°	0.62

**c1nncc(OCn2nccn2)n1**

conformer	shape	ΔE (kcal/mol)
1	C4-C5-O6-C7 -180°; C5-O6-C7-N8 179°; O6-C7-N8-N9 -87°	0.00
2	C4-C5-O6-C7 171°; C5-O6-C7-N8 -97°; O6-C7-N8-N9 86°	0.49

**COC(=O)[C@H]1CCC[C@H](N(C)C)C1**

conformer	shape	ΔE (kcal/mol)
1	C1-O2-C3-O4 -1°; O2-C3-C5-C6 160°; C8-C9-N10-C11 58°; C3 on C5 equatorial; N10 on C9 axial	0.00
2	C1-O2-C3-O4 1°; O2-C3-C5-C6 73°; C8-C9-N10-C11 -179°; C3 on C5 equatorial; N10 on C9 axial	0.12
3	C1-O2-C3-O4 0°; O2-C3-C5-C6 44°; C8-C9-N10-C11 162°; C3 on C5 axial; N10 on C9 equatorial	0.88
4	C1-O2-C3-O4 0°; O2-C3-C5-C6 -171°; C8-C9-N10-C11 172°; C3 on C5 axial; N10 on C9 equatorial	0.98

**CC(C)[C@H]1[C@H]([C@H](C)c2cncnc2N)[C@H](Cl)N[C@H]1Br**

conformer	shape	ΔE (kcal/mol)
1	C1-C2-C4-C5 -179°; C4-C5-C6-C7 -165°; C5-C6-C8-C9 -116°; N12-C13-N14-H35 -14°	0.00
2	C1-C2-C4-C5 -51°; C4-C5-C6-C7 -167°; C5-C6-C8-C9 -116°; N12-C13-N14-H35 158°	0.23
3	C1-C2-C4-C5 -46°; C4-C5-C6-C7 -46°; C5-C6-C8-C9 109°; N12-C13-N14-H35 154°	0.62
4	C1-C2-C4-C5 94°; C4-C5-C6-C7 -51°; C5-C6-C8-C9 100°; N12-C13-N14-H35 -157°	1.29
5	C1-C2-C4-C5 -33°; C4-C5-C6-C7 -60°; C5-C6-C8-C9 -104°; N12-C13-N14-H35 -13°	1.94

**CC(C)[C@H]1[C@H]([C@H](C)c2cncnc2N)[C@H](Cl)N[C@@H]1Br**

conformer	shape	ΔE (kcal/mol)
1	C1-C2-C4-C5 -60°; C4-C5-C6-C7 -176°; C5-C6-C8-C9 -110°; N12-C13-N14-H35 -15°	0.00
2	C1-C2-C4-C5 173°; C4-C5-C6-C7 -179°; C5-C6-C8-C9 -111°; N12-C13-N14-H35 15°	0.68
3	C1-C2-C4-C5 86°; C4-C5-C6-C7 -170°; C5-C6-C8-C9 -116°; N12-C13-N14-H35 -153°	3.45
4	C1-C2-C4-C5 52°; C4-C5-C6-C7 -40°; C5-C6-C8-C9 110°; N12-C13-N14-H35 16°	3.75
5	C1-C2-C4-C5 -59°; C4-C5-C6-C7 92°; C5-C6-C8-C9 70°; N12-C13-N14-H35 -13°	3.84

**CC(C)[C@H]1[C@H]([C@@H](C)c2cncnc2N)[C@H](Cl)N[C@H]1Br**

conformer	shape	ΔE (kcal/mol)
1	C1-C2-C4-C5 -158°; C4-C5-C6-C7 81°; C5-C6-C8-C9 -57°; N12-C13-N14-H35 145°	0.00
2	C1-C2-C4-C5 -46°; C4-C5-C6-C7 -37°; C5-C6-C8-C9 -110°; N12-C13-N14-H35 -155°	0.70
3	C1-C2-C4-C5 -159°; C4-C5-C6-C7 82°; C5-C6-C8-C9 128°; N12-C13-N14-H35 16°	0.96
4	C1-C2-C4-C5 77°; C4-C5-C6-C7 -56°; C5-C6-C8-C9 -105°; N12-C13-N14-H35 -16°	1.31
5	C1-C2-C4-C5 69°; C4-C5-C6-C7 59°; C5-C6-C8-C9 -49°; N12-C13-N14-H35 148°	1.56